Calculated isomers (gas phase, 298.15 K)

**C6H15N2O2P (±0.5 kcal/mol)**

isomer,enthalpy above the lowest of these (kcal/mol)
CP(C)[C@H](N)O[C@H]1CNCO1,29.9
COCNC(=O)[C@H](N)P(C)C,14.7
CC(=O)NC[C@](N)(O)P(C)C,0.0

**C6H9NO5S (±0.2 kcal/mol)**

isomer,enthalpy above the lowest of these (kcal/mol)
C=CO[C@H](/C=C\[N+](=O)[O-])S(C)(=O)=O,2.6
C=CO[C@H](/C=C/[N+](=O)[O-])S(C)(=O)=O,0.0

**C15H13F (±0.3 kcal/mol)**

isomer,enthalpy above the lowest of these (kcal/mol)
Fc1cccc(/C=C\Cc2ccccc2)c1,1.9
Fc1cccc(/C=C/Cc2ccccc2)c1,0.0

**C13H13F3O2 (±0.3 kcal/mol)**

isomer,enthalpy above the lowest of these (kcal/mol)
C=C[C@H](OC/C=C\c1ccccc1)OC(F)(F)F,2.2
C=C[C@H](OC/C=C/c1ccccc1)OC(F)(F)F,0.0

**C7H13PS (±0.19 kcal/mol)**

isomer,enthalpy above the lowest of these (kcal/mol)
CP(C)/C(=C\S)C1CC1,0.5
CP(C)/C(=C/S)C1CC1,0.0

**C11H21N3O3 (±0.3 kcal/mol)**

isomer,enthalpy above the lowest of these (kcal/mol)
CO[C@H]1NC[C@@H](C(=O)O[C@@H]2CCCCN2C)N1,3.4
CO[C@H]1NC[C@H](C(=O)O[C@@H]2CCCCN2C)N1,2.8
CO[C@H]1NC[C@H](C(=O)O[C@H]2CCCCN2C)N1,0.6
CO[C@H]1NC[C@@H](C(=O)O[C@H]2CCCCN2C)N1,0.0